## Computed reaction enthalpies from bond strengths (gas phase, 298.15 K, bond dissociation enthalpies in kJ/mol, ±1.9 kJ/mol)

CC(N)(O)Cl + CCl (chloromethane) → CC (ethane) + NC(O)(Cl)Cl: ΔH 21.6 kJ/mol
  broken: C-C in CC(N)(O)Cl 366.9, C-Cl in CCl (chloromethane) 349.7
  formed: C-C in CC (ethane) 376.5, C-Cl in NC(O)(Cl)Cl 318.5

O=CCCC(=O)CCl + O (water) → O=CCCO + O=CCCl: ΔH 81.8 kJ/mol
  broken: C-C in O=CCCC(=O)CCl 359.2, O-H in O (water) 496.4
  formed: C-O in O=CCCO 400.4, C-H in O=CCCl 373.4